Relaxed molecules: calculated positions (Å); atoms in no particular order

15
C4H7BrO2S
H 1.147 0.276 2.964
C 1.471 -0.439 2.212
H -2.574 0.702 -2.611
H -1.700 1.166 -0.286
H 0.962 -1.381 2.409
O -0.234 0.308 0.786
H -0.053 1.551 -0.857
H 2.545 -0.579 2.258
S -1.391 0.289 -3.083
C -0.777 -0.333 -1.520
C 1.089 0.047 0.849
H 0.212 -0.734 -1.721
C -0.707 0.768 -0.478
O 1.834 0.190 -0.085
Br -1.824 -1.833 -0.835

SMILES: CC(=O)OC[C@H](S)Br

30
C15H14O
C -3.350 1.269 0.375
C 2.597 1.275 0.155
C -2.254 -0.831 0.751
C 2.739 1.684 -2.216
H 2.611 3.229 -0.730
H 0.990 -2.106 2.291
H -3.494 -2.567 0.740
H -1.242 1.067 0.749
C 2.788 0.312 -2.439
C -4.571 0.622 0.255
H 2.996 -0.604 1.984
C 0.072 -1.117 0.717
C -3.473 -1.493 0.635
H 2.862 -0.070 -3.448
H -5.572 -1.280 0.304
C 1.137 -1.469 1.428
C 2.744 -0.572 -1.367
H 3.136 -1.954 0.884
C 2.645 2.163 -0.913
C -2.183 0.552 0.628
C -4.627 -0.763 0.391
H -3.298 2.345 0.282
H 2.778 -1.639 -1.547
H 2.775 2.373 -3.047
O -1.167 -1.618 1.027
H 2.521 1.651 1.167
H 0.115 -0.484 -0.161
C 2.547 -1.059 1.098
H -5.472 1.186 0.064
C 2.648 -0.102 -0.059

SMILES: C(=C\Oc1ccccc1)/Cc1ccccc1

16
C5H7BrF2O
F -0.612 -0.764 1.836
C 0.730 0.233 -0.709
C -1.661 1.112 -0.547
O -2.042 0.275 -1.327
H -0.133 1.399 0.922
H 1.747 0.514 -0.438
H 0.662 0.246 -1.796
C 0.445 -1.192 -0.232
H -2.358 1.827 -0.082
H -0.523 -1.535 -0.594
H 1.205 -1.853 -0.651
Br 0.261 3.047 -0.860
C 0.468 -1.375 1.260
H 0.452 -2.418 1.572
F 1.573 -0.794 1.802
C -0.213 1.281 -0.155

SMILES: O=C[C@H](Br)CCC(F)F

25
C8H14O3
O 0.362 1.076 -1.821
C -1.237 -2.139 1.617
H 1.535 -0.209 -2.952
C -1.457 0.097 0.659
H -0.055 -0.101 3.049
O 2.004 0.494 0.451
H 1.988 1.510 -2.943
H -1.344 0.305 -2.676
H 1.458 0.765 -0.299
C 1.294 0.799 1.640
H 1.182 -1.188 2.447
H 2.027 1.093 2.391
H -0.418 -0.831 -1.689
C 1.154 0.816 -2.965
C -0.465 -0.941 1.107
H 0.575 0.970 -3.879
O -1.225 -2.529 2.758
C -1.590 0.597 -0.573
C 0.498 -0.390 2.153
H 0.632 1.653 1.475
H 0.109 -1.289 0.245
C -0.762 0.206 -1.755
H -2.094 0.493 1.443
H -2.314 1.386 -0.734
H -1.855 -2.650 0.854

SMILES: COC/C=C\[C@H](C=O)CCO

23
C9H11NO2
H 2.066 -1.123 -1.939
H 0.824 -2.076 -2.730
C -1.536 0.606 1.185
C -1.346 1.278 2.563
H 0.604 0.517 3.436
H -1.405 1.312 0.367
O -0.417 0.700 -2.391
C 0.143 0.874 2.518
H -0.786 -1.422 -0.839
C 0.987 -1.227 -2.062
H 0.579 -2.373 -0.287
H 0.767 1.650 2.079
C -0.211 -0.175 1.451
C 1.195 0.324 -4.028
H -0.433 -1.153 1.882
H -1.883 0.739 3.340
H -2.436 0.021 1.018
C 0.298 -1.414 -0.728
H -1.578 2.338 2.638
O 1.638 0.392 0.056
C 0.682 -0.326 0.259
N 1.755 0.535 -5.018
C 0.492 0.004 -2.767

SMILES: N#CC(=O)CCC(=O)C1CCC1

31
C14H15ClO
H 2.749 3.348 0.643
C -0.319 3.163 -0.791
C 1.786 2.940 0.377
H -0.533 -0.878 -1.068
C -2.513 -1.296 1.173
C -2.107 -2.514 0.397
H -2.599 -2.502 -0.581
C -0.595 -2.598 0.224
H 2.049 1.121 1.477
H -2.473 -3.408 0.905
H 0.403 -0.502 1.785
C 1.465 -1.354 -0.454
H 1.345 -1.702 -2.561
C -0.705 1.917 -0.315
C 0.137 1.165 0.506
C 0.929 3.663 -0.441
H -0.343 -3.350 -0.526
H -3.531 -1.253 1.539
O 2.241 -1.648 0.430
C 1.383 1.694 0.845
H -0.972 3.745 -1.424
C 1.914 -1.086 -1.862
H -0.123 -2.905 1.159
C -1.687 -0.281 1.435
Cl 1.421 5.216 -1.030
H -2.040 0.560 2.020
H -1.678 1.523 -0.582
H 1.696 -0.043 -2.102
C -0.022 -1.236 -0.168
C -0.259 -0.220 0.961
H 2.977 -1.279 -1.968

SMILES: CC(=O)[C@H]1CCC=C[C@@H]1c1ccc(Cl)cc1